**Proton affinity by substituent, calculated (gas phase, 298.15 K, ±0.02 eV)**

substituent	molecule	product	proton affinity (eV)
hydroxymethyl	CSCC(=O)NCCO	CSCC(=[OH+])NCCO	9.416
acetamido	CSCC(=O)NCNC(C)=O	CSCC(=[OH+])NCNC(C)=O	9.713
methoxycarbonyl	COC(=O)CNC(=O)CSC	COC(=O)CNC(=[OH+])CSC	9.412
chloro	CSCC(=O)NCCl	CSCC(=[OH+])NCCl	8.964
cyano	CSCC(=O)NCC#N	CSCC(=[OH+])NCC#N	8.866